Reaction enthalpies from bond strengths (calculated, gas phase, 298.15 K, bond dissociation enthalpies in kcal/mol, ±0.5 kcal/mol)

CSc1ncc(C(C)=O)cn1 + Cl → CC(=O)Cl + CSc1ncccn1
Broken: C-C in CSc1ncc(C(C)=O)cn1 99.7, Cl-H in Cl 103.0
Formed: C-Cl in CC(=O)Cl 84.2, C-H in CSc1ncccn1 115.1
ΔH = 202.7 - 199.3 = 3.4 kcal/mol

CC(=O)CC(O)P(C)C + ClCl → CC(=O)CC(O)(Cl)P(C)C + Cl
Broken: C-H in CC(=O)CC(O)P(C)C 90.3, Cl-Cl in ClCl 57.8
Formed: C-Cl in CC(=O)CC(O)(Cl)P(C)C 79.1, H-Cl in Cl 103.0
ΔH = 148.1 - 182.1 = -34.0 kcal/mol